## Computed vibrations (isolated molecules, harmonic)

### SCO/C=C/c1ccc(Cl)cc1, C9H9ClOS

Harmonic vibrations (cm^-1): 34, 52, 63, 120, 162, 197, 233, 259, 280, 344, 393, 401, 416, 470, 521, 569, 643, 709, 715, 726, 806, 820, 838, 853, 888, 955, 964, 973, 980, 1033, 1073, 1120, 1122, 1174, 1199, 1251, 1293, 1306, 1325, 1337, 1360, 1368, 1434, 1486, 1532, 1611, 1645, 1694, 2715, 3064, 3163, 3180, 3187, 3191, 3208, 3211, 3212
Zero-point energy: 412 kJ/mol
Entropy at 298.15 K (vibrations below 60 cm^-1 counted as 60): 456.8 J/(mol K)
Rotational constants (GHz): 2.483, 0.233, 0.216

### SCO/C=C\c1ccc(Cl)cc1, C9H9ClOS

Harmonic vibrations (cm^-1): 15, 36, 76, 103, 131, 216, 247, 267, 294, 340, 369, 416, 444, 466, 562, 630, 642, 704, 720, 756, 759, 812, 822, 840, 853, 928, 966, 986, 999, 1034, 1083, 1119, 1122, 1132, 1204, 1224, 1262, 1309, 1322, 1341, 1359, 1431, 1452, 1491, 1532, 1609, 1643, 1709, 2708, 3055, 3160, 3168, 3180, 3191, 3207, 3212, 3242
Zero-point energy: 412 kJ/mol
Entropy at 298.15 K (vibrations below 60 cm^-1 counted as 60): 456.4 J/(mol K)
Rotational constants (GHz): 2.082, 0.240, 0.224

### C[Si](C)(C)[C@@]1(S)CC[C@@H]([N+](=O)[O-])CN1, C8H18N2O2SSi

Harmonic vibrations (cm^-1): 32, 45, 61, 116, 132, 146, 155, 166, 174, 176, 192, 199, 209, 254, 258, 270, 317, 335, 348, 380, 412, 436, 494, 571, 580, 633, 664, 684, 697, 704, 724, 761, 766, 790, 836, 845, 861, 863, 865, 872, 892, 930, 951, 985, 1064, 1085, 1089, 1140, 1171, 1220, 1252, 1285, 1289, 1290, 1295, 1346, 1354, 1375, 1383, 1391, 1412, 1458, 1461, 1465, 1468, 1471, 1473, 1480, 1486, 1492, 1499, 1600, 2709, 3015, 3024, 3029, 3029, 3058, 3062, 3083, 3097, 3104, 3108, 3109, 3111, 3119, 3119, 3122, 3125, 3520
Zero-point energy: 689 kJ/mol
Entropy at 298.15 K (vibrations below 60 cm^-1 counted as 60): 548.4 J/(mol K)
Rotational constants (GHz): 0.862, 0.393, 0.346

### c1nnc2cnncc2n1, C5H3N5

Harmonic vibrations (cm^-1): 156, 172, 368, 377, 424, 482, 528, 558, 656, 693, 816, 843, 867, 919, 920, 967, 981, 996, 1046, 1136, 1264, 1294, 1300, 1352, 1382, 1454, 1469, 1544, 1620, 1627, 3192, 3194, 3215
Zero-point energy: 226 kJ/mol
Entropy at 298.15 K (vibrations below 60 cm^-1 counted as 60): 339.8 J/(mol K)
Rotational constants (GHz): 3.415, 1.322, 0.953

### CC(C)c1ccc2nc3ncc(CO)cc3cc2c1, C16H16N2O

Harmonic vibrations (cm^-1): 34, 50, 62, 81, 109, 140, 163, 178, 226, 243, 252, 254, 278, 296, 333, 368, 378, 420, 427, 441, 484, 498, 522, 553, 574, 600, 613, 644, 652, 723, 759, 776, 810, 820, 851, 870, 873, 899, 910, 932, 935, 965, 967, 974, 995, 996, 1016, 1060, 1082, 1138, 1146, 1162, 1180, 1185, 1208, 1216, 1229, 1278, 1294, 1303, 1334, 1348, 1350, 1371, 1394, 1403, 1407, 1421, 1424, 1448, 1461, 1482, 1493, 1498, 1506, 1507, 1510, 1522, 1555, 1592, 1634, 1668, 1685, 3018, 3033, 3034, 3036, 3082, 3106, 3111, 3117, 3119, 3130, 3160, 3164, 3179, 3183, 3210, 3833
Zero-point energy: 753 kJ/mol
Entropy at 298.15 K (vibrations below 60 cm^-1 counted as 60): 538.6 J/(mol K)
Rotational constants (GHz): 1.161, 0.159, 0.144

### N#CC/C=C/CC=O, C6H7NO

Harmonic vibrations (cm^-1): 40, 79, 118, 149, 192, 274, 307, 357, 415, 650, 681, 700, 816, 882, 910, 967, 991, 1013, 1064, 1127, 1218, 1243, 1307, 1343, 1352, 1382, 1417, 1454, 1474, 1734, 1786, 2304, 2930, 3020, 3052, 3064, 3088, 3158, 3172
Zero-point energy: 306 kJ/mol
Entropy at 298.15 K (vibrations below 60 cm^-1 counted as 60): 386.8 J/(mol K)
Rotational constants (GHz): 3.991, 0.996, 0.872